## Computed geometry of CCOc1ccccc1/C=C\c1ccccc1, C16H16O (isolated molecules, Å, at the energy minimum)

33
CCOc1ccccc1/C=C\c1ccccc1
C -0.504 -1.361 -2.554
C -0.742 -1.765 -1.121
O 0.321 -1.223 -0.347
C 0.228 -1.313 1.001
C -0.692 -2.132 1.652
C -0.705 -2.202 3.043
C 0.203 -1.468 3.791
C 1.115 -0.650 3.133
C 1.131 -0.531 1.744
C 2.125 0.365 1.125
C 1.978 1.273 0.144
C 0.770 1.690 -0.577
C 0.911 2.226 -1.860
C -0.197 2.633 -2.595
C -1.471 2.528 -2.046
C -1.622 2.024 -0.756
C -0.515 1.613 -0.027
H -1.300 -1.754 -3.185
H -0.488 -0.276 -2.642
H 0.447 -1.755 -2.907
H -1.692 -1.367 -0.754
H -0.760 -2.853 -1.017
H -1.390 -2.728 1.085
H -1.425 -2.842 3.533
H 0.203 -1.527 4.869
H 1.826 -0.068 3.706
H 3.118 0.287 1.554
H 2.880 1.791 -0.162
H 1.901 2.310 -2.289
H -0.066 3.033 -3.590
H -2.335 2.846 -2.611
H -2.607 1.959 -0.314
H -0.644 1.235 0.978

Rotational constants (GHz): 0.823, 0.357, 0.311